## Calculated electron affinities of radicals (gas phase, 298.15 K, ±0.02 eV)

radical: anion; electron affinity (eV)
CCOC(=O)[C](O)C#N: CCOC(=O)[C-](O)C#N; 2.359
[O]CC1CCCC(C(=O)O)O1: O=C(O)C1CCCC(C[O-])O1; 2.437
CCOC(=O)C([O])C#N: CCOC(=O)C([O-])C#N; 3.254
[O]C(=O)C1CCCC(CO)O1: O=C([O-])C1CCCC(CO)O1; 3.804